Proton affinities, calculated (isolated molecules, 298.15 K, ±2 kJ/mol)

**CN(C)c1cc(S(C)(=O)=O)n[nH]1**

| ion formed | atom | proton affinity (kJ/mol) |
| --- | --- | --- |
| CN(C)c1cc(S(C)(=O)=O)[nH+][nH]1 | N | 921.3 |
| CN(C)c1cc(S(C)(=O)=[OH+])n[nH]1 | O | 864.4 |
| C[NH+](C)c1cc(S(C)(=O)=O)n[nH]1 | N | 856.4 |

**CN(C)c1cc(S)[nH]n1**

| ion formed | atom | proton affinity (kJ/mol) |
| --- | --- | --- |
| CN(C)c1cc(S)[nH][nH+]1 | N | 944.3 |
| C[NH+](C)c1cc(S)[nH]n1 | N | 932.3 |
| CN(C)c1cc([SH2+])[nH]n1 | S | 760.8 |

**COC(=O)c1cc(Br)[nH]n1**

| ion formed | atom | proton affinity (kJ/mol) |
| --- | --- | --- |
| COC(=O)c1cc(Br)[nH][nH+]1 | N | 882.0 |
| COC(=[OH+])c1cc(Br)[nH]n1 | O | 867.2 |
| C[OH+]C(=O)c1cc(Br)[nH]n1 | O | 787.8 |

**COC(=O)c1cc(C(=O)O)[nH]n1**

| ion formed | atom | proton affinity (kJ/mol) |
| --- | --- | --- |
| COC(=O)c1cc(C(=O)O)[nH][nH+]1 | N | 873.5 |
| COC(=[OH+])c1cc(C(=O)O)[nH]n1 | O | 862.0 |
| COC(=O)c1cc(C(O)=[OH+])[nH]n1 | O | 785.8 |
| C[OH+]C(=O)c1cc(C(=O)O)[nH]n1 | O | 782.6 |

**COC(=O)c1cc(C(C)(C)C)n[nH]1**

| ion formed | atom | proton affinity (kJ/mol) |
| --- | --- | --- |
| COC(=O)c1cc(C(C)(C)C)[nH+][nH]1 | N | 916.3 |
| COC(=[OH+])c1cc(C(C)(C)C)n[nH]1 | O | 832.8 |
| C[OH+]C(=O)c1cc(C(C)(C)C)n[nH]1 | O | 738.8 |

**COC(=O)c1cc(C(C)=O)n[nH]1**

| ion formed | atom | proton affinity (kJ/mol) |
| --- | --- | --- |
| COC(=O)c1cc(C(C)=O)[nH+][nH]1 | N | 875.9 |
| COC(=O)c1cc(C(C)=[OH+])n[nH]1 | O | 865.2 |
| COC(=[OH+])c1cc(C(C)=O)n[nH]1 | O | 805.5 |
| C[OH+]C(=O)c1cc(C(C)=O)n[nH]1 | O | 716.1 |

**COC(=O)c1cc(CN)[nH]n1**

| ion formed | atom | proton affinity (kJ/mol) |
| --- | --- | --- |
| COC(=O)c1cc(CN)[nH][nH+]1 | N | 932.3 |
| COC(=[OH+])c1cc(CN)[nH]n1 | O | 900.1 |
| COC(=O)c1cc(C[NH3+])[nH]n1 | N | 874.2 |
| C[OH+]C(=O)c1cc(CN)[nH]n1 | O | 822.5 |

**COC(=O)c1cc(CO)n[nH]1**

| ion formed | atom | proton affinity (kJ/mol) |
| --- | --- | --- |
| COC(=O)c1cc(CO)[nH+][nH]1 | N | 912.6 |
| COC(=[OH+])c1cc(CO)n[nH]1 | O | 828.8 |
| C[OH+]C(=O)c1cc(CO)n[nH]1 | O | 730.9 |